Calculated vibrations (isolated molecules, harmonic):

NCc1ccc(CCO)cc1, C9H13NO:

Frequencies (harmonic, cm-1): 34, 51, 72, 124, 188, 211, 256, 334, 340, 359, 415, 417, 468, 500, 593, 649, 709, 751, 820, 825, 859, 862, 888, 953, 970, 994, 1001, 1040, 1053, 1071, 1093, 1128, 1178, 1197, 1199, 1225, 1230, 1242, 1292, 1339, 1353, 1365, 1386, 1423, 1428, 1454, 1484, 1515, 1516, 1553, 1622, 1656, 1667, 2994, 3009, 3044, 3055, 3098, 3107, 3166, 3167, 3184, 3201, 3504, 3594, 3809
Zero-point energy: 5.659 eV
Entropy at 298.15 K (vibrations below 60 cm^-1 counted as 60): 434.0 J/(mol K)
Rotational constants (GHz): 2.588, 0.537, 0.523

C#CN1C[C@H](Oc2cnncn2)C[C@](Cl)(C(=C)[Si](C)(CC)CC)C1, C17H25ClN4OSi:

Frequencies (harmonic, cm-1): 24, 29, 41, 44, 48, 62, 72, 92, 94, 104, 119, 134, 147, 154, 171, 182, 190, 207, 212, 219, 228, 243, 255, 282, 297, 303, 322, 332, 351, 366, 384, 387, 409, 436, 445, 485, 514, 538, 558, 566, 582, 617, 636, 654, 656, 672, 674, 695, 699, 731, 741, 771, 798, 806, 810, 879, 891, 895, 919, 923, 954, 962, 976, 980, 986, 987, 988, 989, 992, 1028, 1031, 1051, 1057, 1065, 1109, 1158, 1166, 1191, 1205, 1211, 1223, 1255, 1261, 1269, 1271, 1273, 1278, 1289, 1305, 1322, 1325, 1334, 1351, 1388, 1393, 1411, 1418, 1419, 1426, 1443, 1453, 1459, 1468, 1469, 1474, 1484, 1488, 1506, 1508, 1511, 1514, 1515, 1587, 1610, 1637, 2192, 2965, 2990, 3017, 3019, 3028, 3032, 3034, 3050, 3057, 3070, 3102, 3103, 3106, 3107, 3110, 3112, 3121, 3125, 3126, 3133, 3142, 3204, 3207, 3230, 3472
Zero-point energy: 10.872 eV
Entropy at 298.15 K (vibrations below 60 cm^-1 counted as 60): 730.8 J/(mol K)
Rotational constants (GHz): 0.292, 0.125, 0.109

C#CN1C[C@H](Oc2cnncn2)C[C@@](Cl)(C(=C)[Si](C)(CC)CC)C1, C17H25ClN4OSi:

Frequencies (harmonic, cm-1): 21, 32, 38, 44, 54, 57, 72, 99, 108, 117, 130, 133, 154, 161, 174, 178, 184, 190, 202, 214, 226, 245, 249, 266, 281, 314, 325, 342, 356, 371, 384, 402, 420, 426, 448, 494, 509, 527, 551, 561, 587, 593, 636, 647, 653, 674, 684, 687, 698, 721, 759, 797, 801, 819, 826, 854, 889, 905, 910, 920, 956, 960, 969, 976, 980, 984, 986, 988, 994, 1028, 1037, 1041, 1055, 1062, 1127, 1150, 1161, 1172, 1204, 1216, 1241, 1258, 1261, 1264, 1271, 1277, 1279, 1295, 1309, 1318, 1329, 1334, 1352, 1382, 1392, 1404, 1415, 1417, 1424, 1452, 1457, 1460, 1464, 1466, 1468, 1497, 1503, 1506, 1510, 1512, 1517, 1518, 1586, 1610, 1641, 2191, 2979, 2999, 3017, 3027, 3028, 3031, 3033, 3054, 3056, 3070, 3099, 3102, 3103, 3108, 3112, 3114, 3122, 3126, 3129, 3133, 3146, 3205, 3207, 3224, 3472
Zero-point energy: 10.876 eV
Entropy at 298.15 K (vibrations below 60 cm^-1 counted as 60): 727.9 J/(mol K)
Rotational constants (GHz): 0.245, 0.158, 0.122

CO/C(=C/C1CC1)c1c(B(O)O)cccc1[N+](=O)[O-], C12H14BNO5:

Frequencies (harmonic, cm-1): 22, 33, 54, 64, 74, 81, 97, 137, 156, 163, 175, 196, 255, 271, 274, 275, 339, 354, 371, 405, 435, 456, 488, 533, 552, 577, 588, 643, 652, 672, 695, 741, 760, 773, 780, 804, 826, 837, 838, 888, 900, 922, 955, 986, 1010, 1023, 1030, 1054, 1074, 1078, 1090, 1132, 1148, 1168, 1179, 1182, 1193, 1202, 1226, 1233, 1237, 1262, 1305, 1363, 1379, 1398, 1413, 1433, 1474, 1476, 1488, 1503, 1507, 1511, 1517, 1586, 1608, 1652, 1703, 3020, 3090, 3142, 3149, 3164, 3166, 3181, 3193, 3207, 3223, 3230, 3245, 3754, 3858
Zero-point energy: 6.978 eV
Entropy at 298.15 K (vibrations below 60 cm^-1 counted as 60): 576.0 J/(mol K)
Rotational constants (GHz): 0.456, 0.356, 0.276

NS(=O)(=O)c1cnn[nH]1, C2H4N4O2S:

Frequencies (harmonic, cm-1): 53, 127, 159, 296, 324, 347, 426, 477, 510, 526, 633, 650, 684, 734, 869, 896, 985, 1046, 1078, 1084, 1131, 1192, 1216, 1281, 1360, 1436, 1458, 1553, 1591, 3286, 3551, 3636, 3675
Zero-point energy: 2.373 eV
Entropy at 298.15 K (vibrations below 60 cm^-1 counted as 60): 371.5 J/(mol K)
Rotational constants (GHz): 3.319, 1.063, 0.959

C[C@H]1C[C@H](Cc2ccccc2)OC1=O, C12H14O2:

Frequencies (harmonic, cm-1): 50, 58, 69, 116, 130, 217, 231, 252, 279, 355, 388, 416, 442, 501, 519, 574, 621, 629, 699, 716, 746, 764, 782, 842, 858, 865, 913, 932, 948, 958, 992, 1009, 1019, 1049, 1050, 1066, 1071, 1106, 1115, 1153, 1173, 1190, 1201, 1218, 1229, 1236, 1301, 1323, 1331, 1342, 1362, 1368, 1390, 1406, 1416, 1481, 1488, 1498, 1503, 1508, 1533, 1631, 1654, 1842, 3042, 3044, 3051, 3060, 3088, 3096, 3117, 3120, 3137, 3167, 3182, 3189, 3199, 3210
Zero-point energy: 6.437 eV
Entropy at 298.15 K (vibrations below 60 cm^-1 counted as 60): 457.2 J/(mol K)
Rotational constants (GHz): 1.066, 0.562, 0.529